Calculated vibrations of C=CC/C=C/COC=C, C8H12O (gas phase, harmonic)

Harmonic vibrations (cm^-1): 38, 52, 86, 115, 121, 214, 247, 261, 374, 388, 422, 513, 615, 662, 713, 815, 829, 895, 938, 949, 957, 990, 995, 1014, 1021, 1023, 1085, 1127, 1172, 1235, 1243, 1268, 1299, 1322, 1327, 1346, 1358, 1416, 1450, 1457, 1482, 1515, 1678, 1690, 1730, 3008, 3031, 3057, 3078, 3140, 3142, 3155, 3158, 3182, 3206, 3236, 3276
Zero-point energy: 4.905 eV
Entropy at 298.15 K (vibrations below 60 cm^-1 counted as 60): 422.7 J/(mol K)
Rotational constants (GHz): 5.843, 0.490, 0.481